## Acidities of SC1=CC(Cl)C1, calculated (isolated molecules, 298.15 K, ±0.018 eV)

ion formed,atom,deprotonation enthalpy (eV)
[S-]C1=CC(Cl)C1,S,14.362